**Calculated electron affinities of radicals (gas phase, 298.15 K, from a machine-learned potential, ±2 kJ/mol)**

| radical | anion | electron affinity (kJ/mol) |
| --- | --- | --- |
| COC(=O)[C]1COC(N)C1 | COC(=O)[C-]1COC(N)C1 | 166.2 |
| [NH]c1cccc(NC(=O)C[N+](=O)[O-])c1 | [NH-]c1cccc(NC(=O)C[N+](=O)[O-])c1 | 216.3 |
| Nc1cccc([N]C(=O)C[N+](=O)[O-])c1 | Nc1cccc([N-]C(=O)C[N+](=O)[O-])c1 | 312.0 |